## Enthalpies of homolysis, calculated (isolated molecules, 298.15 K, machine-learned potential, ±0.02 eV)

### 3-acetamidopyridine, CC(=O)Nc1cccnc1

| bond | radicals formed | enthalpy of homolysis (eV) |
| --- | --- | --- |
| C-N | acetyl radical, C[C]=O + [NH]c1cccnc1 | 3.618 |
| C-C | methyl radical, [CH3] + O=[C]Nc1cccnc1 | 3.836 |
| N-H | CC(=O)[N]c1cccnc1 + hydrogen atom, [H] | 4.214 |
| C-H | [CH2]C(=O)Nc1cccnc1 + hydrogen atom, [H] | 4.249 |
| C-H | CC(=O)Nc1[c]nccc1 + hydrogen atom, [H] | 4.586 |
| C-H | CC(=O)Nc1cc[c]nc1 + hydrogen atom, [H] | 4.706 |
| C-N | CC([NH])=O + [c]1cccnc1 | 4.769 |
| C-H | CC(=O)Nc1[c]ccnc1 + hydrogen atom, [H] | 4.900 |
| C-H | CC(=O)Nc1c[c]cnc1 + hydrogen atom, [H] | 4.901 |

### CC(=O)Nc1cccnc1-c1ccc(Cl)cc1

| bond | radicals formed | enthalpy of homolysis (eV) |
| --- | --- | --- |
| C-N | acetyl radical, C[C]=O + [NH]c1cccnc1-c1ccc(Cl)cc1 | 3.609 |
| C-C | methyl radical, [CH3] + O=[C]Nc1cccnc1-c1ccc(Cl)cc1 | 3.843 |
| N-H | CC(=O)[N]c1cccnc1-c1ccc(Cl)cc1 + hydrogen atom, [H] | 4.195 |
| C-Cl | CC(=O)Nc1cccnc1-c1cc[c]cc1 + chlorine atom, [Cl] | 4.202 |
| C-H | [CH2]C(=O)Nc1cccnc1-c1ccc(Cl)cc1 + hydrogen atom, [H] | 4.244 |
| C-N | CC([NH])=O + Clc1ccc(-c2[c]cccn2)cc1 | 4.654 |
| C-H | CC(=O)Nc1cc[c]nc1-c1ccc(Cl)cc1 + hydrogen atom, [H] | 4.691 |
| C-C | CC(=O)Nc1[c]nccc1 + Clc1cc[c]cc1 | 4.871 |
| C-H | CC(=O)Nc1[c]ccnc1-c1ccc(Cl)cc1 + hydrogen atom, [H] | 4.883 |
| C-H | CC(=O)Nc1c[c]cnc1-c1ccc(Cl)cc1 + hydrogen atom, [H] | 4.911 |
| C-H | CC(=O)Nc1cccnc1-c1[c]cc(Cl)cc1 + hydrogen atom, [H] | 4.944 |
| C-H | CC(=O)Nc1cccnc1-c1c[c]c(Cl)cc1 + hydrogen atom, [H] | 4.959 |